## Bond strengths (computed, gas phase, 298.15 K, ±0.03 eV)

### C=CC(OCC=CNC(C)=O)c1cccs1

bond	radicals formed	bond dissociation enthalpy (eV)
C-H	C=CC(OCC=CNC(C)=O)c1cc[c]s1 + [H]	5.102
C-H	C=CC(OCC=CNC(C)=O)c1[c]ccs1 + [H]	5.024
C-H	C=CC(OCC=CNC(C)=O)c1c[c]cs1 + [H]	5.013
C-N	[CH]=CCOC(C=C)c1cccs1 + CC([NH])=O	4.963
C-H	C=CC(OC[C]=CNC(C)=O)c1cccs1 + [H]	4.870
C-H	C=CC(OCC=[C]NC(C)=O)c1cccs1 + [H]	4.857
C-H	[CH]=CC(OCC=CNC(C)=O)c1cccs1 + [H]	4.844
C-H	C=[C]C(OCC=CNC(C)=O)c1cccs1 + [H]	4.788
C-C	[CH2]OC(C=C)c1cccs1 + [CH]=CNC(C)=O	4.499
C-H	[CH2]C(=O)NC=CCOC(C=C)c1cccs1 + [H]	4.314
N-H	C=CC(OCC=C[N]C(C)=O)c1cccs1 + [H]	4.233
C-C	C=C[CH]OCC=CNC(C)=O + [c]1cccs1	4.098
C-C	C=CC(OCC=CN[C]=O)c1cccs1 + [CH3]	3.960
C-N	C=CC(OCC=C[NH])c1cccs1 + C[C]=O	3.770
C-C	[CH]=C + CC(=O)NC=CCO[CH]c1cccs1	3.675
C-H	C=CC(O[CH]C=CNC(C)=O)c1cccs1 + [H]	3.508
C-H	C=C[C](OCC=CNC(C)=O)c1cccs1 + [H]	3.365
C-O	C=CC([O])c1cccs1 + [CH2]C=CNC(C)=O	3.238
C-O	C=C[CH]c1cccs1 + CC(=O)NC=CC[O]	2.838

### C=CC(OCC=CO)c1ccc(N)cc1

bond	radicals formed	bond dissociation enthalpy (eV)
C-H	C=CC(OCC=CO)c1[c]cc(N)cc1 + [H]	4.918
C-H	C=CC(OCC=CO)c1c[c]c(N)cc1 + [H]	4.910
C-H	C=CC(OC[C]=CO)c1ccc(N)cc1 + [H]	4.910
C-O	[CH]=CCOC(C=C)c1ccc(N)cc1 + [OH]	4.868
C-H	[CH]=CC(OCC=CO)c1ccc(N)cc1 + [H]	4.857
C-H	C=CC(OCC=[C]O)c1ccc(N)cc1 + [H]	4.805
C-H	C=[C]C(OCC=CO)c1ccc(N)cc1 + [H]	4.739
C-N	C=CC(OCC=CO)c1cc[c]cc1 + [NH2]	4.536
C-C	[CH2]OC(C=C)c1ccc(N)cc1 + [CH]=CO	4.426
N-H	C=CC(OCC=CO)c1ccc([NH])cc1 + [H]	3.950
C-C	C=C[CH]OCC=CO + Nc1cc[c]cc1	3.769
C-C	[CH]=C + Nc1ccc([CH]OCC=CO)cc1	3.762
O-H	C=CC(OCC=C[O])c1ccc(N)cc1 + [H]	3.759
C-H	C=CC(O[CH]C=CO)c1ccc(N)cc1 + [H]	3.505
C-H	C=C[C](OCC=CO)c1ccc(N)cc1 + [H]	3.330
C-O	C=CC([O])c1ccc(N)cc1 + [CH2]C=CO	3.161
C-O	C=C[CH]c1ccc(N)cc1 + [O]CC=CO	2.757

### C=CC(OCC=CO)c1cccs1

bond	radicals formed	bond dissociation enthalpy (eV)
C-H	C=CC(OCC=CO)c1cc[c]s1 + [H]	5.095
C-H	C=CC(OCC=CO)c1c[c]cs1 + [H]	5.012
C-H	C=CC(OCC=CO)c1[c]ccs1 + [H]	5.008
C-H	C=CC(OC[C]=CO)c1cccs1 + [H]	4.891
C-O	[CH]=CCOC(C=C)c1cccs1 + [OH]	4.864
C-H	[CH]=CC(OCC=CO)c1cccs1 + [H]	4.850
C-H	C=CC(OCC=[C]O)c1cccs1 + [H]	4.819
C-H	C=[C]C(OCC=CO)c1cccs1 + [H]	4.791
C-C	[CH2]OC(C=C)c1cccs1 + [CH]=CO	4.436
C-C	C=C[CH]OCC=CO + [c]1cccs1	3.915
O-H	C=CC(OCC=C[O])c1cccs1 + [H]	3.764
C-C	[CH]=C + OC=CCO[CH]c1cccs1	3.702
C-H	C=CC(O[CH]C=CO)c1cccs1 + [H]	3.526
C-H	C=C[C](OCC=CO)c1cccs1 + [H]	3.259
C-O	C=CC([O])c1cccs1 + [CH2]C=CO	3.211
C-O	C=C[CH]c1cccs1 + [O]CC=CO	2.731

### C=CC(OCC=CO)c1ccncc1

bond	radicals formed	bond dissociation enthalpy (eV)
C-H	C=CC(OCC=CO)c1[c]cncc1 + [H]	4.920
C-H	C=CC(OC[C]=CO)c1ccncc1 + [H]	4.905
C-O	[CH]=CCOC(C=C)c1ccncc1 + [OH]	4.876
C-H	[CH]=CC(OCC=CO)c1ccncc1 + [H]	4.842
C-H	C=CC(OCC=[C]O)c1ccncc1 + [H]	4.816
C-H	C=[C]C(OCC=CO)c1ccncc1 + [H]	4.783
C-H	C=CC(OCC=CO)c1c[c]ncc1 + [H]	4.655
C-C	[CH2]OC(C=C)c1ccncc1 + [CH]=CO	4.428
O-H	C=CC(OCC=C[O])c1ccncc1 + [H]	3.798
C-C	[CH]=C + OC=CCO[CH]c1ccncc1	3.747
C-C	C=C[CH]OCC=CO + [c]1ccncc1	3.695
C-H	C=CC(O[CH]C=CO)c1ccncc1 + [H]	3.528
C-H	C=C[C](OCC=CO)c1ccncc1 + [H]	3.470
C-O	C=CC([O])c1ccncc1 + [CH2]C=CO	3.210
C-O	C=C[CH]c1ccncc1 + [O]CC=CO	2.772

### C=CC(OCC=COC(F)(F)F)C(F)(F)F

bond	radicals formed	bond dissociation enthalpy (eV)
C-F	C=CC(OCC=CO[C](F)F)C(F)(F)F + [F]	5.545
C-F	C=CC(OCC=COC(F)(F)F)[C](F)F + [F]	5.530
C-H	C=CC(OC[C]=COC(F)(F)F)C(F)(F)F + [H]	4.916
C-H	C=CC(OCC=[C]OC(F)(F)F)C(F)(F)F + [H]	4.879
C-H	[CH]=CC(OCC=COC(F)(F)F)C(F)(F)F + [H]	4.856
C-H	C=[C]C(OCC=COC(F)(F)F)C(F)(F)F + [H]	4.816
C-O	[CH]=CCOC(C=C)C(F)(F)F + [O]C(F)(F)F	4.760
C-C	[CH2]OC(C=C)C(F)(F)F + [CH]=COC(F)(F)F	4.436
C-C	[CH]=C + FC(F)(F)[CH]OCC=COC(F)(F)F	4.247
C-H	C=C[C](OCC=COC(F)(F)F)C(F)(F)F + [H]	3.744
C-H	C=CC(O[CH]C=COC(F)(F)F)C(F)(F)F + [H]	3.705
C-C	C=C[CH]OCC=COC(F)(F)F + F[C](F)F	3.473
C-O	C=CC(OCC=C[O])C(F)(F)F + F[C](F)F	3.442
C-O	C=CC([O])C(F)(F)F + [CH2]C=COC(F)(F)F	3.169
C-O	C=C[CH]C(F)(F)F + [O]CC=COC(F)(F)F	3.130

### C=CC(OCC=COC(F)(F)F)c1ccccc1

bond	radicals formed	bond dissociation enthalpy (eV)
C-F	C=CC(OCC=CO[C](F)F)c1ccccc1 + [F]	5.543
C-H	C=CC(OCC=COC(F)(F)F)c1[c]cccc1 + [H]	4.908
C-H	C=CC(OCC=COC(F)(F)F)c1cc[c]cc1 + [H]	4.897
C-H	C=CC(OC[C]=COC(F)(F)F)c1ccccc1 + [H]	4.891
C-H	C=CC(OCC=COC(F)(F)F)c1c[c]ccc1 + [H]	4.881
C-H	C=CC(OCC=[C]OC(F)(F)F)c1ccccc1 + [H]	4.874
C-H	[CH]=CC(OCC=COC(F)(F)F)c1ccccc1 + [H]	4.831
C-O	[CH]=CCOC(C=C)c1ccccc1 + [O]C(F)(F)F	4.790
C-H	C=[C]C(OCC=COC(F)(F)F)c1ccccc1 + [H]	4.771
C-C	[CH2]OC(C=C)c1ccccc1 + [CH]=COC(F)(F)F	4.415
C-C	[CH]=C + FC(F)(F)OC=CCO[CH]c1ccccc1	3.731
C-C	C=C[CH]OCC=COC(F)(F)F + [c]1ccccc1	3.709
C-H	C=CC(O[CH]C=COC(F)(F)F)c1ccccc1 + [H]	3.537
C-O	C=CC(OCC=C[O])c1ccccc1 + F[C](F)F	3.419
C-H	C=C[C](OCC=COC(F)(F)F)c1ccccc1 + [H]	3.372
C-O	C=CC([O])c1ccccc1 + [CH2]C=COC(F)(F)F	3.124
C-O	C=C[CH]c1ccccc1 + [O]CC=COC(F)(F)F	2.863

### C=CC(OCC=COC)C(N)=O

bond	radicals formed	bond dissociation enthalpy (eV)
N-H	C=CC(OCC=COC)C([NH])=O + [H]	5.006
C-H	[CH]=CC(OCC=COC)C(N)=O + [H]	4.853
C-H	C=CC(OC[C]=COC)C(N)=O + [H]	4.826
C-H	C=[C]C(OCC=COC)C(N)=O + [H]	4.786
C-H	C=CC(OCC=[C]OC)C(N)=O + [H]	4.707
C-O	[CH]=CCOC(C=C)C(N)=O + C[O]	4.430
C-N	C=CC([C]=O)OCC=COC + [NH2]	4.382
C-C	[CH2]OC(C=C)C(N)=O + [CH]=COC	4.333
C-H	[CH2]OC=CCOC(C=C)C(N)=O + [H]	4.285
C-C	[CH]=C + COC=CCO[CH]C(N)=O	3.902
C-H	C=CC(O[CH]C=COC)C(N)=O + [H]	3.620
C-H	C=C[C](OCC=COC)C(N)=O + [H]	3.446
C-O	C=CC([O])C(N)=O + [CH2]C=COC	3.087
C-O	C=C[CH]C(N)=O + COC=CC[O]	3.043
C-C	C=C[CH]OCC=COC + N[C]=O	3.028
C-O	C=CC(OCC=C[O])C(N)=O + [CH3]	2.759

### C=CC(OCC=COc1ccccc1)C1CO1

bond	radicals formed	bond dissociation enthalpy (eV)
C-H	C=CC(OCC=COc1[c]cccc1)C1CO1 + [H]	5.002
C-H	C=CC(OCC=COc1cc[c]cc1)C1CO1 + [H]	4.962
C-H	C=CC(OCC=COc1c[c]ccc1)C1CO1 + [H]	4.913
C-H	C=CC(OC[C]=COc1ccccc1)C1CO1 + [H]	4.906
C-H	[CH]=CC(OCC=COc1ccccc1)C1CO1 + [H]	4.881
C-H	C=[C]C(OCC=COc1ccccc1)C1CO1 + [H]	4.814
C-H	C=CC(OCC=[C]Oc1ccccc1)C1CO1 + [H]	4.795
C-H	C=CC(OCC=COc1ccccc1)C1[CH]O1 + [H]	4.561
C-H	C=CC(OCC=COc1ccccc1)[C]1CO1 + [H]	4.522
C-C	[CH2]OC(C=C)C1CO1 + [CH]=COc1ccccc1	4.446
C-C	[CH]=C + [CH](OCC=COc1ccccc1)C1CO1	4.102
C-H	C=CC(O[CH]C=COc1ccccc1)C1CO1 + [H]	3.581
C-H	C=C[C](OCC=COc1ccccc1)C1CO1 + [H]	3.554
C-O	[CH]=CCOC(C=C)C1CO1 + [O]c1ccccc1	3.530
C-O	C=CC(OCC=C[O])C1CO1 + [c]1ccccc1	3.442
C-C	C=C[CH]OCC=COc1ccccc1 + [CH]1CO1	3.412
C-O	C=CC([O])C1CO1 + [CH2]C=COc1ccccc1	3.133
C-O	C=C[CH]C1CO1 + [O]CC=COc1ccccc1	3.128